## Electron affinities of radicals, computed (gas phase, 298.15 K, ±2 kJ/mol)

radical	anion	electron affinity (kJ/mol)
[NH]C(=O)C1=CCCC1	[NH-]C(=O)C1=CCCC1	274.3
CCc1cccc(C=C[CH]C(N)=O)c1	CCc1cccc(C=C[CH-]C(N)=O)c1	174.5
CCc1cccc(C=CCC([NH])=O)c1	CCc1cccc(C=CCC([NH-])=O)c1	304.6
N#C[C](O)Cc1ccncc1	N#C[C-](O)Cc1ccncc1	144.1
N#CC([O])Cc1ccncc1	N#CC([O-])Cc1ccncc1	317.2